Geometry (calculated, isolated molecules, Å, at the energy minimum)

24
C8H8B2N2O4
N 1.100 -0.132 1.435
C 1.450 -0.571 -0.887
C -1.054 0.634 2.191
N 1.070 -0.633 -2.137
O 2.256 -0.119 3.974
C -1.121 0.134 -1.495
C -1.566 0.613 0.922
C 0.295 0.253 2.417
H 2.600 -0.343 3.101
H -2.590 0.897 0.718
H -1.894 -0.183 -5.366
O -1.810 -0.071 -4.417
C -0.726 0.206 -0.140
O 0.397 -0.814 -4.837
B -0.564 -0.393 -3.979
C -0.225 -0.278 -2.450
H 1.202 -0.989 -4.334
C 0.600 -0.158 0.173
B 0.960 0.251 3.847
H 2.469 -0.851 -0.646
H -1.655 0.937 3.037
O 0.217 0.622 4.921
H -2.128 0.402 -1.785
H 0.719 0.588 5.738
SMILES: OB(O)c1cc2ccc(B(O)O)nc2cn1

18
C7H4BBrClNO3
C 0.447 -0.034 0.751
C -0.258 0.881 -1.367
N -0.243 1.702 -2.405
O 1.883 1.265 2.319
O -1.259 1.230 -3.237
C -0.595 -1.031 0.610
C -1.254 -0.130 -1.481
C -1.435 -1.099 -0.459
C -1.836 0.163 -2.683
H -2.211 -1.846 -0.522
H 1.341 1.691 -0.136
O 2.035 -1.140 2.392
H 2.689 -1.041 3.084
B 1.504 0.017 1.917
Cl -3.099 -0.564 -3.531
C 0.590 0.920 -0.223
Br -0.888 -2.274 2.007
H 2.590 1.290 2.965
SMILES: OB(O)c1cc2noc(Cl)c2cc1Br

15
C5H5BBrNO2
C 1.465 0.905 -0.993
C 0.852 -0.323 -0.782
N -0.708 0.665 0.744
H 1.205 -1.211 -1.288
Br 1.723 3.706 -0.535
H -0.527 2.695 1.081
H 2.307 1.014 -1.661
H -1.135 -3.652 0.058
H -2.158 -0.835 1.587
O -2.035 -1.737 1.268
C -0.126 1.844 0.546
O -0.597 -2.903 -0.205
C 0.959 2.000 -0.312
C -0.230 -0.415 0.090
B -0.994 -1.754 0.401
SMILES: OB(O)c1ccc(Br)cn1